## Enthalpies of isomers (computed, gas phase, 298.15 K, ±0.3 kcal/mol)

### C6H8BN5O4S

isomer,relative enthalpy (kcal/mol)
C[C@H](/C=N\O)ON(C#N)c1nc(B(O)O)ns1,2.6
C[C@H](/C=N/O)ON(C#N)c1nc(B(O)O)ns1,0.0

### C15H19N2O5PS

isomer,relative enthalpy (kcal/mol)
CP(C)/C(CO)=C(\CCO)c1c(C#N)ncc(S(C)(=O)=O)c1C=O,5.2
CP(C)/C(CO)=C(/CCO)c1c(C#N)ncc(S(C)(=O)=O)c1C=O,0.0

### C10H10N2O

isomer,relative enthalpy (kcal/mol)
N#Cc1ccc(C/C(O)=C\N)cc1,4.8
N#Cc1ccc(C/C(O)=C/N)cc1,0.0

### C16H18N4O4

isomer,relative enthalpy (kcal/mol)
O=C(/C=N\O)c1cc(CC[C@H]2CNCOC2)c2c(O)nncc2c1,5.9
O=C(/C=N/O)c1cc(CC[C@H]2CNCOC2)c2c(O)nncc2c1,0.0